# Bonds broken and formed, computed (isolated molecules, 298.15 K, bond dissociation enthalpies in kcal/mol, from a machine-learned potential, ±0.5 kcal/mol)

C=CN1CCC(Br)CC1=O + chlorine, ClCl -> C=CN1CC(Cl)C(Br)CC1=O + hydrogen chloride, Cl; broken C-H in C=CN1CCC(Br)CC1=O 96.7, Cl-Cl in chlorine, ClCl 57.8; formed C-Cl in C=CN1CC(Cl)C(Br)CC1=O 80.4, H-Cl in hydrogen chloride, Cl 103.0; ΔH 154.5 - 183.4 = -28.9 kcal/mol

NCc1ccc2ccc(C3CC3)cc2n1 + hydrogen chloride, Cl -> chlorocyclopropane, ClC1CC1 + NCc1ccc2ccccc2n1; broken C-C in NCc1ccc2ccc(C3CC3)cc2n1 113.0, Cl-H in hydrogen chloride, Cl 103.0; formed C-Cl in chlorocyclopropane, ClC1CC1 91.7, C-H in NCc1ccc2ccccc2n1 112.7; ΔH 216.0 - 204.4 = 11.6 kcal/mol

NCCOCC(N)=O + hydrogen peroxide, OO -> NC(=O)COCO + NCO; broken C-C in NCCOCC(N)=O 81.9, O-O in hydrogen peroxide, OO 50.1; formed C-O in NC(=O)COCO 98.0, C-O in NCO 92.4; ΔH 132.0 - 190.4 = -58.4 kcal/mol

c1ccc(CN2CCNCC2)cc1 + ammonia, N -> aniline, Nc1ccccc1 + CN1CCNCC1; broken C-C in c1ccc(CN2CCNCC2)cc1 95.5, N-H in ammonia, N 107.2; formed C-N in aniline, Nc1ccccc1 103.9, C-H in CN1CCNCC1 92.8; ΔH 202.7 - 196.7 = 6.0 kcal/mol

COC(=O)NC(=O)NN(C)C + water, O -> methanol, CO + CN(C)NC(=O)NC(=O)O; broken C-O in COC(=O)NC(=O)NN(C)C 90.3, O-H in water, O 118.6; formed C-O in methanol, CO 91.8, O-H in CN(C)NC(=O)NC(=O)O 115.4; ΔH 208.9 - 207.2 = 1.7 kcal/mol